Electron affinities of radicals, computed (gas phase, 298.15 K, ±0.6 kcal/mol)

| radical | anion | electron affinity (kcal/mol) |
| --- | --- | --- |
| NC(=O)c1cccc(N[CH]C=O)c1 | NC(=O)c1cccc(N[CH-]C=O)c1 | 40.8 |
| NC(=O)c1cccc([N]CCO)c1 | NC(=O)c1cccc([N-]CCO)c1 | 52.4 |
| NC(=O)c1cccc([N]CC=O)c1 | NC(=O)c1cccc([N-]CC=O)c1 | 54.5 |
| NC(=O)c1cccc([N]CC(F)(F)F)c1 | NC(=O)c1cccc([N-]CC(F)(F)F)c1 | 55.5 |
| NC(=O)c1cccc(NCC[O])c1 | NC(=O)c1cccc(NCC[O-])c1 | 60.5 |
| [NH]C(=O)c1cccc(NCC=O)c1 | [NH-]C(=O)c1cccc(NCC=O)c1 | 70.7 |
| [NH]C(=O)c1cccc(NCCO)c1 | [NH-]C(=O)c1cccc(NCCO)c1 | 71.2 |
| [NH]C(=O)c1cccc(NCCl)c1 | [NH-]C(=O)c1cccc(NCCl)c1 | 72.7 |
| [NH]C(=O)c1cccc(NCC(F)(F)F)c1 | [NH-]C(=O)c1cccc(NCC(F)(F)F)c1 | 73.0 |